## Isomers of C10H8N4O5S (calculated, gas phase, 298.15 K, machine-learned potential, ±0.9 kcal/mol)

| isomer | ΔH relative to the lowest isomer listed (kcal/mol) |
| --- | --- |
| O=C(C[C@@H](C(=O)O)c1cnno1)NC(=O)c1cscn1 | 0.0 |
| CCOc1nscc1OC(=O)c1cnc([N+](=O)[O-])nc1 | 71.2 |